Relaxed molecules, calculated positions (Å). Atoms in the order of the SMILES, hydrogens last

17
C7H6O4
C 0.384 1.367 2.605
C 0.687 0.747 1.267
O 1.791 0.780 0.775
C -0.492 0.086 0.583
C -0.257 -0.458 -0.779
C 0.779 -0.432 -1.622
C 0.383 -1.145 -2.859
O 0.997 -1.344 -3.857
O -0.925 -1.596 -2.699
C -1.357 -1.208 -1.454
O -2.445 -1.460 -1.035
H 1.303 1.699 3.076
H -0.283 2.220 2.465
H -0.134 0.656 3.247
H -0.861 -0.716 1.230
H -1.321 0.798 0.547
H 1.751 0.006 -1.490

Bonds of each atom but hydrogen, with their lengths:
C1: C2 1.505, H12 1.085, H13 1.092, H14 1.089
C2: C1 1.505, O3 1.209, C4 1.515
O3: C2 1.209
C4: C2 1.515, C5 1.485, H15 1.095, H16 1.093
C5: C4 1.485, C6 1.336, C10 1.493
C6: C5 1.336, C7 1.482, H17 1.074
C7: C6 1.482, O8 1.189, O9 1.393
O8: C7 1.189
O9: C7 1.393, C10 1.374
C10: C5 1.493, O9 1.374, O11 1.193
O11: C10 1.193

Double bonds: C2=O3, C5=C6, C7=O8, C10=O11

SMILES: CC(=O)CC1=CC(=O)OC1=O

---

22
C7H12O3
C -1.387 1.519 1.152
O -0.667 0.318 1.374
C 0.155 -0.086 0.294
O 1.131 0.872 0.001
C 0.784 -1.388 0.787
C 1.671 -1.217 1.991
O 2.323 -0.222 2.221
C -0.654 -0.333 -0.955
C -0.795 0.730 -2.006
C 0.046 -0.484 -2.276
H -1.812 1.801 2.111
H -0.727 2.311 0.799
H -2.191 1.372 0.430
H 1.740 0.872 0.752
H 1.396 -1.812 -0.012
H 0.000 -2.110 1.019
H 1.737 -2.078 2.676
H -1.513 -0.967 -0.781
H -1.748 0.813 -2.504
H -0.271 1.656 -1.835
H 1.115 -0.340 -2.277
H -0.330 -1.228 -2.962

Bonds of each atom but hydrogen, with their lengths:
C1: O2 1.418, H11 1.086, H12 1.090, H13 1.091
O2: C1 1.418, C3 1.416
C3: O2 1.416, O4 1.399, C5 1.528, C8 1.508
O4: C3 1.399, H14 0.967
C5: C3 1.528, C6 1.505, H15 1.092, H16 1.091
C6: C5 1.505, O7 1.212, H17 1.102
O7: C6 1.212
C8: C3 1.508, C9 1.501, C10 1.503, H18 1.082
C9: C8 1.501, C10 1.501, H19 1.078, H20 1.078
C10: C8 1.503, C9 1.501, H21 1.079, H22 1.080

Double bond: C6=O7

SMILES: CO[C@@](O)(CC=O)C1CC1